## Conformers of C#CC[C@H](CO)B(O)O, computed (gas phase, atoms numbered as in the SMILES, hydrogens last, ±0.1 kcal/mol)

{"conformer": "1", "shape": "C2-C3-C4-C5 -61°; C3-C4-C5-O6 177°; C4-C5-O6-H16 -177°; C3-C4-B7-O8 -23°; C4-B7-O8-H17 -178°; hydrogen bond O9-H···O6 1.89 Å", "delta_e_kcal_per_mol": 0.00}
{"conformer": "2", "shape": "C2-C3-C4-C5 -60°; C3-C4-C5-O6 -68°; C4-C5-O6-H16 171°; C3-C4-B7-O8 -81°; C4-B7-O8-H17 177°; hydrogen bond O9-H···O6 1.91 Å", "delta_e_kcal_per_mol": 0.17}
{"conformer": "3", "shape": "C2-C3-C4-C5 -171°; C3-C4-C5-O6 57°; C4-C5-O6-H16 72°; C3-C4-B7-O8 145°; C4-B7-O8-H17 178°", "delta_e_kcal_per_mol": 1.53}
{"conformer": "4", "shape": "C2-C3-C4-C5 -62°; C3-C4-C5-O6 -66°; C4-C5-O6-H16 174°; C3-C4-B7-O8 94°; C4-B7-O8-H17 0°; hydrogen bond O8-H···O6 1.92 Å", "delta_e_kcal_per_mol": 3.06}
{"conformer": "5", "shape": "C2-C3-C4-C5 -59°; C3-C4-C5-O6 172°; C4-C5-O6-H16 -179°; C3-C4-B7-O8 161°; C4-B7-O8-H17 -1°; hydrogen bond O8-H···O6 1.90 Å", "delta_e_kcal_per_mol": 3.96}